# Geometry and vibrations (calculated, isolated molecules, Å, at the energy minimum)

## CP(C)c1cncc(/C=C\c2cc(C(F)(F)/C=N\O)on2)c1, C14H14F2N3O2P

36
CP(C)c1cncc(/C=C\c2cc(C(F)(F)/C=N\O)on2)c1 C14H14F2N3O2P
H -2.153 4.076 2.799
H -1.966 2.324 2.734
C 0.116 -0.011 -1.466
O -1.290 -2.684 -0.632
C 0.325 -4.340 0.720
N -1.270 -3.963 -1.151
F 0.943 -5.459 1.173
N 3.175 -2.601 -0.663
H -0.444 4.786 0.100
C 3.052 -0.217 -0.416
P -2.349 3.269 0.530
H -0.609 3.378 2.285
H -1.958 5.650 0.410
C 0.838 0.937 -0.732
H -1.691 -2.129 -1.315
H 0.641 -0.802 -1.987
C -1.692 3.258 2.246
H -0.454 -5.764 -0.801
H 0.639 2.726 0.428
C -1.884 0.962 -0.955
F -0.445 -3.868 1.727
C -1.518 4.787 -0.089
C 2.531 -1.564 -0.175
H 2.824 1.825 -0.726
C -1.279 1.989 -0.232
C 1.359 -1.963 0.528
H -2.963 0.932 -1.046
N -1.212 -0.019 -1.570
C 0.112 1.961 -0.131
C 2.306 0.879 -0.620
H -1.693 4.887 -1.159
C 1.354 -3.304 0.382
O 2.421 -3.717 -0.320
C -0.521 -4.739 -0.469
H 4.130 -0.126 -0.429
H 0.624 -1.357 1.021

Harmonic vibrations (cm^-1): 14, 28, 40, 48, 84, 90, 101, 111, 122, 124, 184, 186, 204, 208, 221, 234, 251, 270, 277, 308, 329, 344, 360, 404, 432, 464, 486, 502, 515, 525, 564, 614, 644, 667, 679, 683, 699, 712, 725, 732, 768, 814, 816, 828, 848, 853, 884, 893, 923, 935, 952, 962, 964, 969, 988, 989, 992, 1011, 1044, 1084, 1132, 1141, 1166, 1196, 1213, 1227, 1239, 1270, 1318, 1319, 1326, 1331, 1354, 1375, 1400, 1440, 1453, 1465, 1467, 1468, 1477, 1480, 1506, 1602, 1623, 1650, 1687, 1690, 3029, 3031, 3116, 3116, 3131, 3132, 3159, 3161, 3172, 3179, 3193, 3216, 3298, 3713
Zero-point energy: 166.3 kcal/mol
Entropy at 298.15 K (vibrations below 60 cm^-1 counted as 60): 629.4 J/(mol K)
Rotational constants (GHz): 0.479, 0.142, 0.126

## C#CC[C@H]1O[C@H]1CC, C7H10O

18
C#CC[C@H]1O[C@H]1CC C7H10O
C -2.110 -0.024 0.614
C 1.265 -0.493 0.426
H 1.062 1.840 -2.097
C 1.299 -0.011 -0.994
C 0.074 -1.028 1.086
H 0.006 -0.918 2.163
H -3.383 1.815 0.983
H 1.699 2.054 -0.470
H -0.010 1.688 -0.702
H -1.751 -2.082 0.789
C -1.258 -1.192 0.396
H 0.593 -0.581 -1.596
C 0.994 1.480 -1.072
H 2.004 -0.032 1.076
H -1.110 -1.355 -0.670
C -2.782 0.956 0.814
O 1.118 -1.902 0.657
H 2.291 -0.216 -1.402

Harmonic vibrations (cm^-1): 46, 70, 132, 205, 234, 280, 336, 371, 436, 488, 546, 646, 657, 768, 821, 834, 937, 954, 964, 1034, 1050, 1100, 1111, 1175, 1199, 1232, 1280, 1302, 1321, 1353, 1417, 1422, 1478, 1506, 1509, 1512, 1526, 2178, 3040, 3053, 3061, 3096, 3110, 3114, 3122, 3126, 3134, 3464
Zero-point energy: 95.4 kcal/mol
Entropy at 298.15 K (vibrations below 60 cm^-1 counted as 60): 386.3 J/(mol K)
Rotational constants (GHz): 2.628, 1.612, 1.109

## OCc1nc(S)co1, C4H5NO2S

13
OCc1nc(S)co1 C4H5NO2S
C 0.082 0.652 1.427
C -0.163 -0.401 -0.395
H 0.875 2.757 1.929
H 0.061 -2.039 -1.713
C -1.031 -0.104 1.543
H 1.532 0.180 -1.781
H -0.930 -0.722 -2.340
O -1.195 -0.801 0.374
S 0.821 1.640 2.664
N 0.634 0.446 0.161
H -1.759 -0.254 2.315
O 1.098 -0.405 -2.412
C -0.026 -0.951 -1.772

Harmonic vibrations (cm^-1): 55, 129, 155, 163, 246, 307, 330, 445, 494, 625, 683, 749, 774, 954, 982, 995, 1047, 1107, 1132, 1188, 1232, 1260, 1306, 1359, 1482, 1522, 1587, 1628, 2700, 3031, 3063, 3308, 3771
Zero-point energy: 56.9 kcal/mol
Entropy at 298.15 K (vibrations below 60 cm^-1 counted as 60): 375.9 J/(mol K)
Rotational constants (GHz): 4.059, 1.019, 0.822

## O[C@H]1CCC[C@H]2NCS[C@H]12, C7H13NOS

23
O[C@H]1CCC[C@H]2NCS[C@H]12 C7H13NOS
H 0.605 -1.779 -0.760
C 1.065 0.076 -1.766
H -1.322 0.559 -0.747
H 0.595 -0.610 1.303
H -1.224 -2.147 -2.087
S -2.108 -1.322 0.516
H 1.744 -0.402 -2.472
N -0.916 0.592 2.000
H 2.510 -0.006 -0.173
C -1.777 -0.551 2.187
H -1.277 -1.297 2.800
C -0.834 -0.284 -0.249
O -0.630 -1.455 -2.388
C 0.944 1.317 0.458
C -0.000 0.231 0.928
H 1.537 1.687 1.294
H 0.500 0.828 -2.321
H -1.473 1.385 1.699
C 1.850 0.735 -0.631
H -2.721 -0.270 2.644
H 0.367 2.159 0.062
C 0.072 -0.961 -1.260
H 2.493 1.515 -1.038

Harmonic vibrations (cm^-1): 92, 141, 209, 216, 282, 318, 340, 382, 402, 428, 478, 509, 542, 567, 683, 782, 844, 857, 870, 907, 938, 969, 987, 1051, 1059, 1090, 1101, 1123, 1128, 1152, 1179, 1199, 1230, 1250, 1270, 1285, 1297, 1308, 1348, 1357, 1368, 1380, 1403, 1405, 1425, 1483, 1494, 1495, 1507, 1508, 2993, 3005, 3024, 3031, 3035, 3043, 3083, 3089, 3093, 3100, 3152, 3490, 3818
Zero-point energy: 126.7 kcal/mol
Entropy at 298.15 K (vibrations below 60 cm^-1 counted as 60): 390.1 J/(mol K)
Rotational constants (GHz): 1.631, 1.106, 0.696